## Calculated isomers (gas phase, 298.15 K, ±0.9 kJ/mol)

### C9H12O2

isomer: enthalpy above the lowest of these (kJ/mol)
- CC#C/C=C\[C@@H](O)CC(C)=O: 0.0
- CC#C/C=C/[C@@H](O)CC(C)=O: 1.8

### C8H15O3P

- COC/C(O)=C/C(=O)CP(C)C: 0.0
- COC/C(O)=C\C(=O)CP(C)C: 27.8

### C11H16O2

- CC(C)[C@H]1C=C[C@@H](CC(=O)O)C=C1: 0.0
- CC(C)[C@H]1C=C[C@H](CC(=O)O)C=C1: 0.8